## Computed isomers (gas phase, 298.15 K)

### C6H7N (±0.7 kJ/mol)

{"isomer": "C#C/N=C\\C=C/C", "enthalpy_above_the_lowest_of_these_kj_per_mol": 11}
{"isomer": "C#C/N=C/C=C\\C", "enthalpy_above_the_lowest_of_these_kj_per_mol": 8}
{"isomer": "C#C/N=C\\C=C\\C", "enthalpy_above_the_lowest_of_these_kj_per_mol": 3}
{"isomer": "C#C/N=C/C=C/C", "enthalpy_above_the_lowest_of_these_kj_per_mol": 0}

### C7H13NO (±0.8 kJ/mol)

{"isomer": "N[C@@]1(O)CC[C@@H]2CC[C@H]21", "enthalpy_above_the_lowest_of_these_kj_per_mol": 88}
{"isomer": "N[C@@]1(O)CC[C@H]2CC[C@@H]21", "enthalpy_above_the_lowest_of_these_kj_per_mol": 87}
{"isomer": "N[C@@]1(O)CC[C@H]2CC[C@H]21", "enthalpy_above_the_lowest_of_these_kj_per_mol": 0}
{"isomer": "N[C@@]1(O)CC[C@@H]2CC[C@@H]21", "enthalpy_above_the_lowest_of_these_kj_per_mol": 0}

### C16H22N2O5 (±4 kJ/mol)

{"isomer": "CO[C@@]1(C(=O)Nc2ccc(C)cc2)CNOC[C@H](C(=O)CO)C1", "enthalpy_above_the_lowest_of_these_kj_per_mol": 223}
{"isomer": "CCO[C@@H]1CCC[C@H](C(=O)Nc2nc(C(=O)OC)co2)[C@H]2C[C@@H]21", "enthalpy_above_the_lowest_of_these_kj_per_mol": 171}
{"isomer": "NC(=O)N(O)c1cc(O)ccc1C(=O)OC1CCCCCCC1", "enthalpy_above_the_lowest_of_these_kj_per_mol": 72}
{"isomer": "COC(=O)[C@@]1([C@H](O)c2ccccc2)C[C@H](NCC(N)=O)CCO1", "enthalpy_above_the_lowest_of_these_kj_per_mol": 2}
{"isomer": "COC(=O)[C@@H]1N[C@@H](C(=O)Nc2ccccc2CO)CCC[C@@H]1O", "enthalpy_above_the_lowest_of_these_kj_per_mol": 0}